**Conformers of O[C@H]1C[C@H]1/C=C/C(F)(F)F (computed, isolated molecules, atoms numbered as in the SMILES, hydrogens last, ±0.4 kJ/mol)**

conformer: shape, ΔE (kJ/mol)
1: H11-O1-C2-C3 -150°; C3-C4-C5-C6 -145°; C5-C6-C7-F8 0°, 0.00
2: H11-O1-C2-C3 74°; C3-C4-C5-C6 -141°; C5-C6-C7-F8 -120°, 2.16
3: H11-O1-C2-C3 -141°; C3-C4-C5-C6 24°; C5-C6-C7-F8 120°, 5.18
4: H11-O1-C2-C3 72°; C3-C4-C5-C6 98°; C5-C6-C7-F8 -1°, 12.11